**Calculated conformers (isolated molecules, atoms numbered as in the SMILES, hydrogens last, machine-learned potential, ±0.4 kJ/mol)**

**CP(C)[C@H](S)[Si](C)(C)C#Cc1nnno1**

| conformer | shape | relative energy (kJ/mol) |
| --- | --- | --- |
| 1 | C1-P2-C4-S5 51°; P2-C4-S5-H23 -81°; P2-C4-Si6-C7 -40° | 0.0 |
| 2 | C1-P2-C4-S5 -70°; P2-C4-S5-H23 -46°; P2-C4-Si6-C7 176° | 4.3 |
| 3 | C1-P2-C4-S5 40°; P2-C4-S5-H23 173°; P2-C4-Si6-C7 63° | 4.3 |
| 4 | C1-P2-C4-S5 45°; P2-C4-S5-H23 -74°; P2-C4-Si6-C7 64° | 6.5 |
| 5 | C1-P2-C4-S5 -60°; P2-C4-S5-H23 161°; P2-C4-Si6-C7 -53° | 7.7 |

**CC(C)[C@H]1C[C@H](C)CC[C@H]1F**

| conformer | shape | relative energy (kJ/mol) |
| --- | --- | --- |
| 1 | C1-C2-C4-C5 43°; C2 on C4 axial; C7 on C6 equatorial; F11 on C10 equatorial | 0.0 |
| 2 | C1-C2-C4-C5 -45°; C2 on C4 axial; C7 on C6 equatorial; F11 on C10 equatorial | 9.1 |
| 3 | C1-C2-C4-C5 57° | 9.4 |
| 4 | C1-C2-C4-C5 147°; C2 on C4 axial; C7 on C6 equatorial; F11 on C10 equatorial | 12.6 |

**CC(C)[C@H]1C[C@H](C)CC[C@@H]1F**

| conformer | shape | relative energy (kJ/mol) |
| --- | --- | --- |
| 1 | C1-C2-C4-C5 56°; C2 on C4 axial; C7 on C6 equatorial; F11 on C10 axial | 0.0 |
| 2 | C1-C2-C4-C5 156°; C2 on C4 equatorial; C7 on C6 axial; F11 on C10 equatorial | 3.4 |
| 3 | C1-C2-C4-C5 59°; C2 on C4 equatorial; C7 on C6 axial; F11 on C10 equatorial | 8.3 |
| 4 | C1-C2-C4-C5 -50°; C2 on C4 axial; C7 on C6 equatorial; F11 on C10 axial | 11.7 |
| 5 | C1-C2-C4-C5 156°; C2 on C4 axial; C7 on C6 equatorial; F11 on C10 axial | 13.3 |

**CC(C)[C@H]1C[C@@H](C)CC[C@@H]1F**

| conformer | shape | relative energy (kJ/mol) |
| --- | --- | --- |
| 1 | C1-C2-C4-C5 -59°; C2 on C4 equatorial; C7 on C6 equatorial; F11 on C10 equatorial | 0.0 |
| 2 | C1-C2-C4-C5 155°; C2 on C4 equatorial; C7 on C6 equatorial; F11 on C10 equatorial | 3.0 |
| 3 | C1-C2-C4-C5 58°; C2 on C4 equatorial; C7 on C6 equatorial; F11 on C10 equatorial | 8.0 |
| 4 | C1-C2-C4-C5 -50° | 22.4 |
| 5 | C1-C2-C4-C5 178° | 23.7 |